# Geometry and vibrations (calculated, gas phase, Å, at the energy minimum)

## c1ncc2nnc3cn[nH]c3c2c1COC1CCCCC1, C15H17N5O

38
c1ncc2nnc3cn[nH]c3c2c1COC1CCCCC1
C 2.405 -3.248 1.701
H 1.347 3.285 0.379
H -1.752 4.169 -1.609
H 0.337 0.411 -1.837
H -1.733 -0.673 -0.530
C -0.411 -0.064 1.780
C -0.469 -3.519 -1.114
H 1.781 -0.500 3.288
H 0.002 4.163 -1.682
H -0.750 4.568 0.643
C 0.351 1.427 -1.441
C 1.372 -3.283 0.736
C -0.876 2.214 -1.893
H 1.253 1.911 -1.824
H 1.384 0.857 0.355
H -1.690 3.086 0.615
N 0.447 -4.518 -0.995
C -0.506 -2.366 -0.326
H 3.116 -4.065 1.717
H -0.075 0.640 2.546
O -0.653 0.599 0.551
C -1.541 -3.369 -2.032
H -1.381 -0.455 2.092
N 2.551 -2.280 2.577
H -1.783 1.694 -1.577
H -1.859 -4.035 -2.814
C -0.865 3.617 -1.296
C 1.640 -1.276 2.545
C 0.433 2.768 0.686
H 0.462 2.701 1.775
C -0.787 3.561 0.226
N -1.540 -1.631 -0.782
C 0.584 -1.188 1.667
H -0.901 2.259 -2.982
N 1.361 -4.391 -0.092
N -2.164 -2.223 -1.829
C 0.451 -2.217 0.704
C 0.461 1.373 0.074

Harmonic vibrations (cm^-1): 15, 34, 44, 91, 104, 139, 150, 202, 214, 238, 265, 294, 303, 332, 386, 405, 409, 437, 478, 488, 499, 520, 534, 556, 617, 622, 647, 653, 686, 728, 732, 769, 785, 813, 821, 840, 870, 881, 882, 888, 923, 938, 944, 945, 984, 1014, 1024, 1048, 1051, 1060, 1078, 1095, 1098, 1106, 1137, 1140, 1160, 1185, 1192, 1240, 1257, 1265, 1291, 1296, 1299, 1306, 1332, 1358, 1362, 1367, 1369, 1382, 1390, 1393, 1400, 1404, 1415, 1422, 1435, 1461, 1478, 1486, 1487, 1491, 1495, 1502, 1508, 1533, 1589, 1619, 1660, 3017, 3020, 3025, 3030, 3035, 3038, 3040, 3072, 3080, 3081, 3083, 3087, 3091, 3164, 3185, 3268, 3586
Zero-point energy: 8.535 eV
Entropy at 298.15 K (vibrations below 60 cm^-1 counted as 60): 535.4 J/(mol K)
Rotational constants (GHz): 0.513, 0.245, 0.183

## N[C@]1([N+](=O)[O-])CCO[C@](/N=N/[C@@H]2CCCCNC2)(C(F)F)C1, C12H21F2N5O3

43
N[C@]1([N+](=O)[O-])CCO[C@](/N=N/[C@@H]2CCCCNC2)(C(F)F)C1
H 3.764 2.895 0.566
C -2.641 -0.121 0.919
H -1.785 0.116 1.546
C 2.902 3.322 0.047
H -3.298 -1.683 2.239
C -1.798 -2.269 -0.805
H 0.893 1.589 2.288
O -0.040 -3.433 1.119
N -0.884 -2.630 1.479
O -2.310 0.082 -0.454
H -2.681 -2.444 -1.416
C 1.646 3.031 0.871
N 0.204 0.355 0.187
H -3.433 0.593 1.125
C -1.375 -0.813 -0.970
H 3.579 0.585 -0.236
H -4.082 -1.691 0.653
H 2.445 -0.471 -1.074
H 1.547 3.794 1.645
H -3.096 -4.118 1.623
F -2.475 -0.627 -3.055
N 0.014 -0.676 -0.467
H 2.236 1.196 -2.458
H 3.084 4.396 0.002
N -2.795 -3.889 0.684
C 2.858 2.806 -1.390
C -3.136 -1.535 1.172
H 2.639 1.604 2.127
H 0.756 3.093 0.244
C 1.705 1.671 1.563
C -2.197 -2.594 0.627
C 2.540 0.492 -0.575
H -0.997 0.618 -2.554
C -1.284 -0.428 -2.449
H 2.328 3.527 -2.015
O -0.790 -1.912 2.463
C 1.615 0.465 0.642
N 2.149 1.537 -1.513
H 1.828 -0.442 1.214
H -0.997 -2.927 -1.133
F -0.378 -1.209 -3.083
H 3.889 2.746 -1.765
H -2.149 -4.599 0.367

Harmonic vibrations (cm^-1): 3, 6, 37, 55, 65, 84, 89, 110, 140, 154, 168, 201, 233, 240, 272, 280, 299, 315, 319, 340, 350, 353, 363, 382, 400, 419, 432, 462, 504, 529, 542, 553, 581, 588, 640, 690, 720, 758, 769, 795, 806, 830, 852, 854, 859, 862, 890, 896, 930, 940, 956, 988, 991, 1039, 1044, 1054, 1072, 1081, 1110, 1120, 1129, 1145, 1149, 1162, 1188, 1199, 1205, 1212, 1237, 1246, 1264, 1270, 1290, 1295, 1303, 1312, 1340, 1363, 1366, 1369, 1380, 1383, 1388, 1390, 1399, 1405, 1410, 1415, 1422, 1423, 1466, 1482, 1484, 1486, 1492, 1504, 1506, 1523, 1529, 1598, 1616, 1666, 2960, 2986, 3024, 3031, 3040, 3042, 3054, 3063, 3073, 3082, 3085, 3090, 3091, 3104, 3114, 3117, 3145, 3146, 3507, 3560, 3600
Zero-point energy: 9.716 eV
Entropy at 298.15 K (vibrations below 60 cm^-1 counted as 60): 622.3 J/(mol K)
Rotational constants (GHz): 0.442, 0.204, 0.172

## C=C=CCOc1ccccc1, C10H10O

21
C=C=CCOc1ccccc1
O 1.480 1.080 -0.039
H 0.169 2.045 2.188
H -0.788 -1.093 4.408
C -1.044 -0.778 3.406
H -1.682 -1.135 -3.567
C 0.621 0.450 -0.892
H -1.493 -2.149 -1.318
H -0.054 -1.151 0.390
C -1.039 -0.692 -2.822
H 1.092 1.918 -2.368
C -0.331 0.121 2.780
C 0.516 1.028 -2.158
C 0.400 0.988 2.131
C -0.308 0.459 -3.114
H -1.914 -1.219 2.939
C -0.106 -0.696 -0.587
H -0.381 0.914 -4.091
C -0.931 -1.258 -1.561
H 1.724 -0.488 1.305
H 2.485 1.063 1.678
C 1.582 0.593 1.291

Harmonic vibrations (cm^-1): 33, 58, 84, 171, 221, 280, 330, 347, 420, 440, 515, 542, 558, 616, 632, 703, 764, 796, 834, 866, 878, 901, 958, 978, 996, 1014, 1018, 1044, 1065, 1082, 1108, 1138, 1170, 1196, 1253, 1282, 1328, 1359, 1367, 1406, 1480, 1491, 1513, 1534, 1637, 1652, 2022, 3055, 3113, 3141, 3166, 3183, 3190, 3204, 3211, 3225, 3228
Zero-point energy: 4.637 eV
Entropy at 298.15 K (vibrations below 60 cm^-1 counted as 60): 414.3 J/(mol K)
Rotational constants (GHz): 2.121, 0.704, 0.559

## CO[C@]1(/N=N/c2cc(SC)co2)O[C@]1(F)S(=O)(=O)Nc1nncs1, C10H10FN5O5S3

34
CO[C@]1(/N=N/c2cc(SC)co2)O[C@]1(F)S(=O)(=O)Nc1nncs1
C 0.578 -0.659 1.038
S 4.490 1.783 1.989
N 5.363 0.215 0.160
O 1.339 -0.734 4.426
C -4.362 0.251 -1.735
S -5.782 0.917 -2.509
C -2.419 -0.026 -0.681
H 2.321 -1.293 -0.793
C -4.169 -1.065 -1.426
N 4.536 -0.554 0.938
C 4.017 0.130 1.913
H -4.773 -1.938 -1.593
C 0.696 0.309 2.126
S 1.875 0.191 3.498
O 1.206 0.644 0.888
H 6.011 2.198 0.090
C -5.064 1.401 -4.096
O 2.223 1.527 3.832
H 2.434 -2.965 -0.210
C 5.427 1.438 0.585
C 1.778 -2.110 -0.322
F -0.369 1.001 2.545
O -2.998 -1.255 -0.780
H -2.989 1.985 -1.280
N -0.678 -0.892 0.380
H -4.267 2.126 -3.953
N -1.200 0.155 -0.073
H -4.692 0.530 -4.628
H 0.896 -2.380 -0.900
C -3.209 0.934 -1.243
H -5.867 1.862 -4.668
O 1.391 -1.734 1.011
H 3.055 -1.484 2.622
N 3.201 -0.507 2.849

Harmonic vibrations (cm^-1): 17, 23, 30, 37, 48, 55, 60, 76, 109, 120, 128, 140, 148, 158, 162, 168, 215, 239, 266, 275, 297, 308, 318, 331, 336, 367, 391, 420, 423, 493, 517, 558, 562, 574, 588, 602, 627, 631, 646, 669, 679, 688, 725, 729, 777, 795, 820, 827, 847, 860, 911, 926, 955, 967, 977, 987, 998, 1028, 1071, 1095, 1118, 1160, 1177, 1184, 1209, 1232, 1235, 1254, 1275, 1307, 1316, 1357, 1365, 1383, 1454, 1456, 1465, 1475, 1490, 1493, 1501, 1506, 1513, 1533, 1535, 1605, 3052, 3053, 3138, 3148, 3152, 3184, 3244, 3271, 3282, 3540
Zero-point energy: 6.041 eV
Entropy at 298.15 K (vibrations below 60 cm^-1 counted as 60): 687.1 J/(mol K)
Rotational constants (GHz): 0.426, 0.082, 0.078

## N#Cc1ccc(/C=C/C=C/C=O)cc1, C12H9NO

23
N#Cc1ccc(/C=C/C=C/C=O)cc1
N 5.117 2.583 2.555
H -1.856 -3.227 -1.853
C 1.766 2.520 1.530
H -1.582 1.016 -0.055
C 2.836 0.414 1.012
H 1.817 3.518 1.941
H 1.622 -1.056 0.071
H -0.238 -1.648 -0.741
C 4.125 2.192 2.102
C -1.017 -0.900 -0.665
C 0.584 2.039 0.989
C 0.504 0.749 0.453
H 3.717 -0.210 1.025
C -2.312 -1.257 -1.191
C -0.769 0.299 -0.105
C -2.597 -2.445 -1.755
C 1.651 -0.055 0.475
O -4.266 -3.773 -2.778
H -0.293 2.671 0.978
C -3.940 -2.725 -2.263
H -3.099 -0.511 -1.120
H -4.668 -1.901 -2.148
C 2.898 1.707 1.543

Harmonic vibrations (cm^-1): 18, 52, 59, 79, 134, 148, 194, 207, 250, 275, 352, 362, 404, 453, 478, 535, 555, 559, 595, 657, 731, 748, 814, 846, 855, 863, 899, 963, 978, 989, 1008, 1028, 1037, 1130, 1132, 1178, 1198, 1214, 1231, 1245, 1306, 1319, 1331, 1336, 1359, 1419, 1444, 1546, 1602, 1649, 1656, 1680, 1742, 2280, 2925, 3141, 3148, 3170, 3183, 3186, 3200, 3212, 3215
Zero-point energy: 4.742 eV
Entropy at 298.15 K (vibrations below 60 cm^-1 counted as 60): 475.7 J/(mol K)
Rotational constants (GHz): 4.004, 0.189, 0.180